## Computed isomers (isolated molecules, 298.15 K)

### C17H32N2 (±3 kJ/mol)

isomer                                       relative enthalpy (kJ/mol)
CC(C)(C)N1CCCC[C@@]23CCCC[C@@H]2CNC[C@@H]13  43.6
C1CCC(NC[C@@H]2CN[C@H]3CCCCC[C@@H]3C2)CC1    0.0

### C5H9ClO3 (±0.8 kJ/mol)

isomer                     relative enthalpy (kJ/mol)
O=C[C@@H](O)[C@@H](O)CCCl  1.6
O=C[C@@H](O)[C@H](O)CCCl   0.0

### C9H11NO (±0.9 kJ/mol)

isomer                   relative enthalpy (kJ/mol)
C=C/C=C(\C(=O)C#N)C(C)C  15.8
C=C/C=C(/C(=O)C#N)C(C)C  0.0

### C9H22Si (±1.9 kJ/mol)

isomer                   relative enthalpy (kJ/mol)
CC(C)(C)C[SiH2]C(C)(C)C  96.0
CC(C)(C)CC[Si](C)(C)C    0.0

### C17H12O (±3 kJ/mol)

isomer                        relative enthalpy (kJ/mol)
C#Cc1cc2ccc(Cc3ccccc3)cc2o1   209.7
C#Cc1ccc2cc(Cc3ccccc3)oc2c1   194.3
O=Cc1cccc2ccc(-c3ccccc3)cc12  1.6
O=Cc1ccc2cccc(-c3ccccc3)c2c1  0.0

### C9H16N2O (±0.9 kJ/mol)

isomer                            relative enthalpy (kJ/mol)
C=C[C@@H](N/C=C/N(C)C)[C@H]1CO1   4.9
C=C[C@@H](N/C=C/N(C)C)[C@@H]1CO1  2.4
C=C[C@@H](N/C=C\N(C)C)[C@@H]1CO1  0.6
C=C[C@@H](N/C=C\N(C)C)[C@H]1CO1   0.0

### C5H10OSSi (±1.5 kJ/mol)

isomer                     relative enthalpy (kJ/mol)
C[S@@](=O)/C=C/C=C/[SiH3]  126.8
C=CO[C@@H]([SiH3])/C=C\S   121.4
C=CO[C@@H](S)/C=C/[SiH3]   110.9
CS[C@@H](C=O)/C=C/[SiH3]   50.2
CS/C=C\[C@@H]([SiH3])C=O   38.5
C=CCC(=O)SC[SiH3]          0.0

### C10H12OS (±0.9 kJ/mol)

isomer                       relative enthalpy (kJ/mol)
C#CC\C=C/C=C/C=C\[S@@](C)=O  14.1
C#CC/C=C/C=C\C=C/[S@@](C)=O  13.7
C#CC\C=C/C=C/C=C/[S@@](C)=O  3.4
C#CC/C=C/C=C\C=C\[S@@](C)=O  0.0